**Computed geometry and vibrations of C=C[C@@H](OC/C=C\P(C)C)OC(F)(F)F, C9H14F3O2P (gas phase, Å, at the energy minimum)**

Harmonic vibrations (cm^-1): 20, 27, 47, 56, 66, 72, 92, 140, 158, 192, 205, 216, 227, 236, 270, 291, 321, 374, 413, 423, 468, 494, 502, 586, 624, 631, 687, 692, 713, 724, 728, 735, 834, 880, 892, 924, 938, 959, 970, 987, 1006, 1010, 1018, 1038, 1066, 1157, 1178, 1206, 1228, 1267, 1294, 1307, 1315, 1329, 1330, 1362, 1370, 1403, 1417, 1467, 1468, 1476, 1477, 1482, 1507, 1663, 1705, 3025, 3027, 3048, 3066, 3096, 3113, 3113, 3117, 3130, 3136, 3142, 3150, 3190, 3246
Zero-point energy: 585.9 kJ/mol
Entropy at 298.15 K (vibrations below 60 cm^-1 counted as 60): 563.6 J/(mol K)
Rotational constants (GHz): 0.766, 0.332, 0.271

29
C9H14F3O2P
C 0.295 3.204 0.403
C 1.195 -3.442 0.104
H 1.081 2.598 0.850
H 2.967 -4.445 -0.424
C -0.736 -0.096 -1.508
C -0.569 1.219 -1.323
H 0.667 3.655 -0.518
H -2.512 4.182 -0.149
F 2.209 -1.468 2.317
F 0.918 0.157 1.781
H -3.088 2.907 -1.225
H 0.037 3.997 1.105
P -1.190 2.166 0.104
C -2.197 3.392 -0.830
H -2.408 -1.324 -0.998
H -0.349 -0.562 -2.410
F 0.508 -0.998 3.555
H 2.996 -2.606 -0.589
C 0.927 -1.081 2.305
C -1.447 -1.029 -0.578
H -0.049 1.780 -2.098
H -1.638 3.837 -1.655
C 0.460 -2.154 0.239
O -0.733 -2.262 -0.437
H 0.634 -4.327 0.375
C 2.450 -3.503 -0.327
O 0.132 -1.923 1.643
H -1.618 -0.572 0.396
H 1.056 -1.304 -0.107